Calculated positions (Å), relaxed molecules. Atoms in the order of the SMILES, hydrogens last

## CC(=O)/C=C(/O)CCCl

atom	x (Å)	y (Å)	z (Å)
C1	-2.862	0.144	0.992
C2	-1.568	-0.006	0.233
O3	-1.564	-0.104	-0.986
C4	-0.355	0.003	1.056
C5	0.880	-0.285	0.600
O6	1.904	-0.234	1.482
C7	1.222	-0.694	-0.800
C8	1.566	0.481	-1.694
Cl9	3.068	1.298	-1.144
H10	-3.700	0.114	0.303
H11	-2.860	1.092	1.531
H12	-2.957	-0.649	1.734
H13	-0.455	0.253	2.103
H14	2.734	-0.212	0.996
H15	2.061	-1.391	-0.771
H16	0.361	-1.189	-1.243
H17	0.776	1.224	-1.686
H18	1.753	0.155	-2.712

## C=C[C@@H](Br)O/C=C\[C@H]1CO1

atom	x (Å)	y (Å)	z (Å)
C1	-1.368	-0.944	-2.549
C2	-0.476	-0.030	-2.923
C3	0.392	0.713	-1.975
Br4	0.023	2.662	-2.205
O5	0.161	0.322	-0.675
C6	1.065	0.779	0.249
C7	0.902	0.527	1.546
C8	-0.238	-0.213	2.107
C9	-0.075	-1.047	3.301
O10	-0.692	0.234	3.395
H11	-1.515	-1.194	-1.510
H12	-1.968	-1.454	-3.287
H13	-0.336	0.228	-3.963
H14	1.447	0.650	-2.236
H15	1.901	1.340	-0.144
H16	1.646	0.900	2.235
H17	-1.037	-0.459	1.420
H18	-0.737	-1.889	3.454
H19	0.903	-1.119	3.760

## CC[C@@H]1COC(=O)[C@@H]1C(=O)OC

atom	x (Å)	y (Å)	z (Å)
C1	-0.984	0.140	-2.226
C2	-0.378	1.160	-1.270
C3	-0.930	1.038	0.141
C4	-0.390	2.084	1.110
O5	-0.588	1.534	2.423
C6	-0.693	0.191	2.360
O7	-0.825	-0.501	3.325
C8	-0.631	-0.264	0.901
C9	0.762	-0.784	0.629
O10	1.770	-0.161	0.848
O11	0.739	-2.010	0.098
C12	2.037	-2.558	-0.178
H13	-0.595	0.272	-3.234
H14	-2.068	0.243	-2.269
H15	-0.757	-0.878	-1.912
H16	-0.585	2.169	-1.631
H17	0.708	1.058	-1.242
H18	-2.018	1.133	0.108
H19	0.677	2.252	0.963
H20	-0.928	3.027	1.066
H21	-1.356	-1.055	0.735
H22	2.572	-1.920	-0.877
H23	1.852	-3.534	-0.608
H24	2.609	-2.641	0.742